## Computed reaction energies (isolated molecules, 298.15 K, machine-learned potential, ±0.04 eV)

reaction: ΔH (eV) | Gibbs energy of reaction (eV)
C=CC(C#CC)CC(C=C)CO + [H][H] (hydrogen) → C=CC(C#CC)CC(CC)CO: -1.238 | -0.875
C=CC(C#CC)CC(C=C)CO + [H][H] (hydrogen) → C=CC(C=CC)CC(C=C)CO: -1.663 | -1.247
C=CC(C#CC)CC(C=C)CO + C (methane) → C=CC(C)CC(C#CC)C=C + CO (methanol): 0.238 | 0.132
C=CC(C#CC)CC(C=C)CO + C=CC=C (1,3-butadiene) → C=CC(CO)CC(C#CC)C1CC=CCC1: -1.721 | -1.069
C=CC(C#CC)CC(C=C)CO + BrBr (bromine) → C=CC(C#CC)CC(CO)C(Br)CBr: -1.194 | -0.669
C=CC(C#CC)CC(C=C)CO + C=CC=C (1,3-butadiene) → C=CC(C#CC)CC(CO)C1CC=CCC1: -1.604 | -0.934
C=CC(C#CC)CC(C=C)CO + Br (hydrogen bromide) → C=CC(C#CC)CC(CO)C(C)Br: -0.722 | -0.239
C=CC(C#CC)CC(C=C)CO + [H][H] (hydrogen) → C=CC(CO)CC(C#CC)CC: -1.318 | -0.961
C=CC(C#N)CC(C=C)Cc1ccccc1 + C=CC=C (1,3-butadiene) → C=CC(Cc1ccccc1)CC(C#N)C1CC=CCC1: -1.770 | -1.113
C=CC(C#N)CC(C=C)Cc1ccccc1 + ClCl (chlorine) → C=CC(C#N)C(Cl)C(C=C)Cc1ccccc1 + Cl (hydrogen chloride): -1.209 | -1.156
C=CC(C#N)CC(C=C)Cc1ccccc1 + Cl (hydrogen chloride) → C=CC(C#N)CC(CCCl)Cc1ccccc1: -0.559 | -0.065
C=CC(C#N)CC(C=C)Cc1ccccc1 + O (water) → C=CC(Cc1ccccc1)CC(C=C)C(N)=O: -0.726 | -0.247
C=CC(C#N)CC(C=C)Cc1ccccc1 + O[N+](=O)[O-] (nitric acid) → C=CC(C#N)CC(C=C)Cc1cccc([N+](=O)[O-])c1 + O (water): -1.242 | -1.158
C=CC(C#N)CC(C=C)Cc1ccccc1 + BrBr (bromine) → C=CC(Cc1ccccc1)CC(C#N)C(Br)CBr: -1.178 | -0.634
C=CC(C#N)CC(C=C)Cc1ccccc1 + O (water) → C=CC(C#N)CC(Cc1ccccc1)C(C)O: -0.484 | 0.027
C=CC(C#N)CC(C=C)Cc1ccccc1 + O (water) → C=CC(Cc1ccccc1)CC(C#N)C(C)O: -0.510 | -0.005